Enthalpies of isomers, computed (gas phase, 298.15 K, ±1.3 kJ/mol):

**C15H26N2O2S2**

isomer	relative enthalpy (kJ/mol)
NN[C@H]1[C@H]2[C@H](CC[C@@H]1SC[C@@H]1CCCS1)CC[C@@H]2C(=O)O	0
NN[C@H]1[C@H]2[C@@H](CC[C@H]1SC[C@H]1CCCS1)CC[C@H]2C(=O)O	2
NN[C@H]1[C@H]2[C@@H](CC[C@@H]1SC[C@@H]1CCCS1)CC[C@@H]2C(=O)O	19
NN[C@H]1[C@H]2[C@H](CC[C@H]1SC[C@H]1CCCS1)CC[C@@H]2C(=O)O	21

**C16H27NO2SSi**

isomer	relative enthalpy (kJ/mol)
C[C@H](NS(=O)(=O)[C@@H]1CC[C@@H]([Si](C)(C)C)C1)c1ccccc1	0
C[C@H](NS(=O)(=O)[C@H]1CC[C@@H]([Si](C)(C)C)C1)c1ccccc1	0
C[C@H](NS(=O)(=O)[C@H]1CC[C@H]([Si](C)(C)C)C1)c1ccccc1	1
C[C@H](NS(=O)(=O)[C@@H]1CC[C@H]([Si](C)(C)C)C1)c1ccccc1	3